## Isomers, calculated (isolated molecules, 298.15 K)

### C11H16SSi (±1 kJ/mol)

{"isomer": "C[Si](C)(C)/C=C/c1cccc(S)c1", "enthalpy_above_the_lowest_of_these_kj_per_mol": 0.0}
{"isomer": "C[Si](C)(C)/C=C\\c1cccc(S)c1", "enthalpy_above_the_lowest_of_these_kj_per_mol": 12.0}

### C14H16O3 (±1.1 kJ/mol)

{"isomer": "COc1ccc([C@H]2CC[C@@H](C(C)=O)C2=O)cc1", "enthalpy_above_the_lowest_of_these_kj_per_mol": 0.0}
{"isomer": "COc1ccc([C@H]2CC[C@H](C(C)=O)C2=O)cc1", "enthalpy_above_the_lowest_of_these_kj_per_mol": 2.3}

### C11H11NO2 (±1 kJ/mol)

{"isomer": "C=C/C=C(\\N)C(=O)Oc1ccccc1", "enthalpy_above_the_lowest_of_these_kj_per_mol": 0.0}
{"isomer": "C=C/C=C(/N)C(=O)Oc1ccccc1", "enthalpy_above_the_lowest_of_these_kj_per_mol": 13.8}

### C12H11FO4 (±1.1 kJ/mol)

{"isomer": "COC(=O)CC(=O)/C=C(\\O)c1ccc(F)cc1", "enthalpy_above_the_lowest_of_these_kj_per_mol": 0.0}
{"isomer": "COC(=O)CC(=O)/C=C(/O)c1ccc(F)cc1", "enthalpy_above_the_lowest_of_these_kj_per_mol": 55.5}

### C8H5F3N2O (±1 kJ/mol)

{"isomer": "C#Cn1ccc(/C=N\\OC(F)(F)F)c1", "enthalpy_above_the_lowest_of_these_kj_per_mol": 0.0}
{"isomer": "C#Cn1ccc(/C=N/OC(F)(F)F)c1", "enthalpy_above_the_lowest_of_these_kj_per_mol": 0.2}

### C11H15F2NOS2 (±1.1 kJ/mol)

{"isomer": "C#C[C@]1(C(F)(F)C=O)C[C@](C)(S)CN[C@@H]1SC", "enthalpy_above_the_lowest_of_these_kj_per_mol": 0.0}
{"isomer": "C#C[C@]1(C(F)(F)C=O)C[C@@](C)(S)CN[C@H]1SC", "enthalpy_above_the_lowest_of_these_kj_per_mol": 9.5}
{"isomer": "C#C[C@]1(C(F)(F)C=O)C[C@](C)(S)CN[C@H]1SC", "enthalpy_above_the_lowest_of_these_kj_per_mol": 9.8}
{"isomer": "C#C[C@]1(C(F)(F)C=O)C[C@@](C)(S)CN[C@@H]1SC", "enthalpy_above_the_lowest_of_these_kj_per_mol": 13.3}

### C12H10N2 (±1 kJ/mol)

{"isomer": "C(=C\\c1ccccn1)/c1cccnc1", "enthalpy_above_the_lowest_of_these_kj_per_mol": 0.0}
{"isomer": "C(=C/c1ccccn1)/c1cccnc1", "enthalpy_above_the_lowest_of_these_kj_per_mol": 16.7}

### C11H15BrS (±2 kJ/mol)

{"isomer": "CSCC[C@H](Br)c1ccc(C)cc1", "enthalpy_above_the_lowest_of_these_kj_per_mol": 0.0}
{"isomer": "CSCC[C@H](Br)Cc1ccccc1", "enthalpy_above_the_lowest_of_these_kj_per_mol": 8.0}
{"isomer": "Br[C@H](CCc1cccs1)C1CCC1", "enthalpy_above_the_lowest_of_these_kj_per_mol": 85.6}